Bonds broken and formed, computed (gas phase, 298.15 K, bond dissociation enthalpies in kJ/mol, machine-learned potential, ±2 kJ/mol):

CC(=O)C(=O)C1CC1 + BrBr -> CC(=O)Br + O=C(Br)C1CC1; broken C-C in CC(=O)C(=O)C1CC1 311.3, Br-Br in BrBr 192.5; formed C-Br in CC(=O)Br 290.0, C-Br in O=C(Br)C1CC1 291.2; ΔH 503.8 - 581.2 = -77.4 kJ/mol